**Isomers (calculated, gas phase, 298.15 K)**

**C10H11NS (±2 kJ/mol)**

isomer: relative enthalpy (kJ/mol)
C=C(C)C[C@@H](C#N)c1cccs1: 0
S/N=C/C=C/Cc1ccccc1: 24

**C11H21N (±0.9 kJ/mol)**

NC[C@]12CCCC[C@@H]1CCCC2: 0
NC[C@]12CCCC[C@H]1CCCC2: 2

**C9H18O2Si (±2 kJ/mol)**

CO[C@@H]1CC[C@H]([Si](C)(C)C)C1=O: 57
CC#CCOCOC[Si](C)(C)C: 266
C[Si](C)(C)[C@@H](CC=O)C[C@@H]1CO1: 163
C[Si](C)(C)[C@@H]1CC[C@@H](CO)C1=O: 4
C[Si](C)(C)C[C@@H](C(=O)O)C1CC1: 33
C=CCC[C@@H](C(=O)O)[Si](C)(C)C: 0
CC(=O)C[C@@H](C=O)C[Si](C)(C)C: 32
CCC(=O)CCC(=O)[Si](C)(C)C: 37

**C6H10N2O3 (±0.9 kJ/mol)**

CC(=O)OC/C=N/CC(N)=O: 0
CC(=O)OC/C=N\CC(N)=O: 18

**C8H12OS (±0.8 kJ/mol)**

C=CC[C@@H]1CC[C@@H](C=O)S1: 0
C=CC[C@@H]1CC[C@H](C=O)S1: 0

**C8H15NO (±0.8 kJ/mol)**

O[C@@H]1CCC[C@@H](C2CC2)N1: 3
O[C@@H]1CCC[C@H](C2CC2)N1: 0

**C10H11Br (±2 kJ/mol)**

CC/C=C/c1cccc(Br)c1: 77
C[C@@H]1C[C@@H](Br)c2ccccc21: 0
C=C[C@@H](Br)Cc1ccccc1: 84
C=Cc1cccc(CCBr)c1: 75

**C6H9NO4 (±2 kJ/mol)**

CC(=O)OC/N=C/CC(=O)O: 86
O=C(O)/C=N/C(=O)CCCO: 130
NC(=O)CCC(=O)CC(=O)O: 0
CO[C@@H]1CC(=O)N(C(=O)O)C1: 37
COCC(=O)C(=O)NC(C)=O: 130
COC(=O)[C@@](O)(CC#N)OC: 161